## Conformers, computed (gas phase, atoms numbered as in the SMILES, hydrogens last, machine-learned potential, ±0.4 kJ/mol)

### COC/C=C/CC(N)=O

| conformer | shape | energy above the lowest (kJ/mol) |
| --- | --- | --- |
| 1 | C1-O2-C3-C4 -176°; O2-C3-C4-C5 -119°; C4-C5-C6-C7 -109°; C5-C6-C7-N8 32°; C6-C7-N8-H19 177° | 0.00 |
| 2 | C1-O2-C3-C4 178°; O2-C3-C4-C5 -4°; C4-C5-C6-C7 -113°; C5-C6-C7-N8 27°; C6-C7-N8-H19 -7° | 0.79 |
| 3 | C1-O2-C3-C4 71°; O2-C3-C4-C5 -119°; C4-C5-C6-C7 -127°; C5-C6-C7-N8 141°; C6-C7-N8-H19 -5° | 4.35 |
| 4 | C1-O2-C3-C4 72°; O2-C3-C4-C5 -118°; C4-C5-C6-C7 -125°; C5-C6-C7-N8 133°; C6-C7-N8-H19 -4° | 4.42 |
| 5 | C1-O2-C3-C4 -70°; O2-C3-C4-C5 124°; C4-C5-C6-C7 -125°; C5-C6-C7-N8 122°; C6-C7-N8-H19 -176° | 5.00 |

### COC/C=C\CC(N)=O

| conformer | shape | energy above the lowest (kJ/mol) |
| --- | --- | --- |
| 1 | C1-O2-C3-C4 179°; O2-C3-C4-C5 73°; C4-C5-C6-C7 -107°; C5-C6-C7-N8 73°; C6-C7-N8-H19 -10°; hydrogen bond N8-H···O2 2.02 Å | 0.00 |
| 2 | C1-O2-C3-C4 67°; O2-C3-C4-C5 73°; C4-C5-C6-C7 -105°; C5-C6-C7-N8 83°; C6-C7-N8-H19 -10°; hydrogen bond N8-H···O2 2.04 Å | 2.53 |

### CCCC(=N)C(F)(F)F

| conformer | shape | energy above the lowest (kJ/mol) |
| --- | --- | --- |
| 1 | C1-C2-C3-C4 -180°; C2-C3-C4-N5 1°; C3-C4-C6-F7 -58° | 0.00 |
| 2 | C1-C2-C3-C4 71°; C2-C3-C4-N5 12°; C3-C4-C6-F7 -176° | 0.91 |
| 3 | C1-C2-C3-C4 177°; C2-C3-C4-N5 -90°; C3-C4-C6-F7 -58° | 3.20 |
| 4 | C1-C2-C3-C4 -60°; C2-C3-C4-N5 100°; C3-C4-C6-F7 -58° | 4.62 |
| 5 | C1-C2-C3-C4 179°; C2-C3-C4-N5 -85°; C3-C4-C6-F7 -51° | 8.77 |

### N#C[C@H]1CCC[C@H](C#N)N1

| conformer | shape | energy above the lowest (kJ/mol) |
| --- | --- | --- |
| 1 | C2 on C3 equatorial; C8 on C7 axial | 0.00 |
| 2 | C2 on C3 equatorial; C8 on C7 axial | 9.82 |
| 3 | differs in other angles | 27.53 |
| 4 | differs in other angles | 33.92 |

### N#C[C@H]1CCC[C@@H](C#N)N1

| conformer | shape | energy above the lowest (kJ/mol) |
| --- | --- | --- |
| 1 | C2 on C3 equatorial; C8 on C7 equatorial | 0.00 |
| 2 | C2 on C3 axial; C8 on C7 axial | 0.18 |
| 3 | C2 on C3 equatorial; C8 on C7 equatorial | 3.67 |
| 4 | differs in other angles | 26.90 |

### C=C(C)C(=O)/C=C\[C@H](O)CF

| conformer | shape | energy above the lowest (kJ/mol) |
| --- | --- | --- |
| 1 | C1-C2-C4-O5 -168°; C2-C4-C6-C7 -155°; C6-C7-C8-O9 -74°; C7-C8-O9-H20 69°; C7-C8-C10-F11 -57°; hydrogen bond O9-H···O5 1.95 Å | 0.00 |
| 2 | C1-C2-C4-O5 166°; C2-C4-C6-C7 157°; C6-C7-C8-O9 -153°; C7-C8-O9-H20 -171°; C7-C8-C10-F11 173° | 1.20 |
| 3 | C1-C2-C4-O5 -168°; C2-C4-C6-C7 -155°; C6-C7-C8-O9 -78°; C7-C8-O9-H20 68°; C7-C8-C10-F11 53°; hydrogen bond O9-H···O5 2.00 Å | 3.79 |